## Computed conformers (isolated molecules, atoms numbered as in the SMILES, hydrogens last, ±0.4 kJ/mol)

### C[C@@]1(S(C)(=O)=O)SC[C@@H](N[C@@H](O)c2ccccc2)[C@@H]1C#N

conformer: shape | ΔE (kJ/mol)
- 1: C1-C2-S3-C4 -49°; C8-C9-N10-C11 52°; C9-N10-C11-O12 52°; N10-C11-O12-H33 171°; N10-C11-C13-C14 -77° | 0.0
- 2: C1-C2-S3-C4 69°; C8-C9-N10-C11 -84°; C9-N10-C11-O12 58°; N10-C11-O12-H33 -168°; N10-C11-C13-C14 -111° | 1.5
- 3: C1-C2-S3-C4 -51°; C8-C9-N10-C11 -70°; C9-N10-C11-O12 175°; N10-C11-O12-H33 -44°; N10-C11-C13-C14 101° | 2.7
- 4: C1-C2-S3-C4 72°; C8-C9-N10-C11 -91°; C9-N10-C11-O12 61°; N10-C11-O12-H33 -170°; N10-C11-C13-C14 70° | 3.1
- 5: C1-C2-S3-C4 75°; C8-C9-N10-C11 53°; C9-N10-C11-O12 52°; N10-C11-O12-H33 167°; N10-C11-C13-C14 105° | 6.1

### C[C@@]1(S(C)(=O)=O)SC[C@@H](N[C@@H](O)c2ccccc2)[C@H]1C#N

- 1: C1-C2-S3-C4 177°; C8-C9-N10-C11 -176°; C9-N10-C11-O12 -66°; N10-C11-O12-H33 -63°; N10-C11-C13-C14 54° | 0.0
- 2: C1-C2-S3-C4 69°; C8-C9-N10-C11 -80°; C9-N10-C11-O12 61°; N10-C11-O12-H33 175°; N10-C11-C13-C14 -80° | 5.7
- 3: C1-C2-S3-C4 -52°; C8-C9-N10-C11 -158°; C9-N10-C11-O12 -57°; N10-C11-O12-H33 177°; N10-C11-C13-C14 83° | 8.0
- 4: C1-C2-S3-C4 68°; C8-C9-N10-C11 -157°; C9-N10-C11-O12 178°; N10-C11-O12-H33 162°; N10-C11-C13-C14 106° | 8.0
- 5: C1-C2-S3-C4 176°; C8-C9-N10-C11 -176°; C9-N10-C11-O12 -83°; N10-C11-O12-H33 -43°; N10-C11-C13-C14 63° | 8.3

### C[C@@]1(S(C)(=O)=O)SC[C@@H](N[C@H](O)c2ccccc2)[C@@H]1C#N

- 1: C1-C2-S3-C4 68°; C8-C9-N10-C11 -81°; C9-N10-C11-O12 64°; N10-C11-O12-H33 175°; N10-C11-C13-C14 118° | 0.0
- 2: C1-C2-S3-C4 -174°; C8-C9-N10-C11 -83°; C9-N10-C11-O12 78°; N10-C11-O12-H33 51°; N10-C11-C13-C14 -65° | 0.1
- 3: C1-C2-S3-C4 -174°; C8-C9-N10-C11 -66°; C9-N10-C11-O12 -51°; N10-C11-O12-H33 -78°; N10-C11-C13-C14 -25° | 2.7
- 4: C1-C2-S3-C4 72°; C8-C9-N10-C11 -63°; C9-N10-C11-O12 -51°; N10-C11-O12-H33 -172°; N10-C11-C13-C14 79° | 4.0
- 5: C1-C2-S3-C4 70°; C8-C9-N10-C11 -75°; C9-N10-C11-O12 -67°; N10-C11-O12-H33 -57°; N10-C11-C13-C14 -140° | 4.8